Geometry (computed, isolated molecules, Å, at the energy minimum)

**C#Cc1cnc(COC(F)(F)F)s1, C7H4F3NOS**

17
C7H4F3NOS
F 1.2971 0.4309 -3.6326
H 0.4276 0.4011 3.4150
F 0.1244 2.2240 -3.5460
C -0.3569 -1.0367 1.9938
C 0.2516 0.4899 0.2279
H 0.3566 2.2502 -0.9509
S -0.4935 -1.0606 0.2741
C -1.2183 -3.0189 3.4772
C -0.8222 -2.1018 2.8001
C 0.2338 0.1349 2.3887
O -0.2735 0.6126 -2.0671
F -0.7939 0.3663 -4.1431
H 1.6100 1.0421 -1.3165
C 0.0863 0.9069 -3.3259
N 0.5738 0.9956 1.3830
C 0.5615 1.1867 -1.0553
H -1.5643 -3.8233 4.0776

Rotational constants (GHz): 2.040, 0.310, 0.283

**C=CCc1cc(C2CCC2)n[nH]1, C10H14N2**

26
C10H14N2
C -1.0242 2.8623 -0.6903
C 0.5914 3.0737 0.7028
C 1.0554 -2.6311 -0.5062
H 1.5702 -2.3896 -1.4366
C -0.6058 2.0974 0.5915
C -0.3564 0.6375 0.5142
H 1.2524 0.3543 -1.0279
H -0.6781 -3.5823 -1.4870
H -1.3225 2.2866 1.3902
H -2.0879 3.0043 -0.8674
N -1.0517 -0.2098 1.2686
H 0.3726 4.6327 -0.9295
H 0.8888 3.3952 1.6985
H -0.6645 -5.6494 -0.2039
C 0.0762 -3.7463 -0.7256
H 1.4606 2.6723 0.1815
H 1.8155 -2.9534 0.2090
C -0.1870 4.0600 -0.1940
N -0.5831 -1.4272 0.9310
H -0.9809 -2.2465 1.3524
C 0.0696 -4.8779 -0.0228
H -0.5716 2.4030 -1.5693
C 0.3832 -1.3880 -0.0143
H 0.8093 -5.0635 0.7454
C 0.5594 -0.0556 -0.3138
H -0.7907 4.7414 0.4034

Rotational constants (GHz): 3.329, 0.392, 0.378